# Electron affinities of radicals (computed, isolated molecules, 298.15 K, machine-learned potential, ±0.5 kcal/mol)

radical	anion	electron affinity (kcal/mol)
C#CC1[CH]C(=O)N(C=C)C1	C#CC1[CH-]C(=O)N(C=C)C1	47.1
[CH2]S(=O)(=O)c1cc(Br)ccn1	[CH2-]S(=O)(=O)c1cc(Br)ccn1	59.9
N=C([O])CCl	N=C([O-])CCl	73.5
[C]#CC1CC(=O)N(C=C)C1	[C-]#CC1CC(=O)N(C=C)C1	78.2